Calculated geometry (gas phase, Å, at the energy minimum):

BrCCc1cccc(C2CC2)c1, C11H13Br:

Rotational constants (GHz): 1.283, 0.254, 0.220

25
BrCCc1cccc(C2CC2)c1
C 1.952 -0.907 0.527
C 2.563 0.048 -0.277
C 0.582 -0.852 0.782
H 3.627 -0.005 -0.461
C 0.441 1.149 -0.595
H -1.631 -3.434 1.517
H -1.237 -1.973 3.527
H -1.594 0.903 -2.453
C -0.930 1.754 -2.565
H 0.647 -2.607 2.046
H 0.212 3.128 -1.388
C -1.202 -1.516 2.550
H 2.542 -1.699 0.969
H 2.289 1.822 -1.458
H -0.132 1.505 -3.258
Br -1.982 3.144 -3.434
C -0.046 -1.878 1.651
C 1.813 1.073 -0.839
H -1.548 -0.494 2.511
C -1.436 -2.386 1.355
H -1.938 -1.953 0.502
C -0.159 0.184 0.209
H -1.224 0.254 0.396
H -1.221 2.506 -0.582
C -0.389 2.233 -1.230

C=C[C@@H](O/C=C/OC)C1CC1, C9H14O2:

Rotational constants (GHz): 1.677, 0.595, 0.465

25
C=C[C@@H](O/C=C/OC)C1CC1
C -1.885 -0.024 0.377
C 2.450 1.366 2.853
C -1.197 -0.581 -1.940
H -2.104 -0.167 -2.359
H -3.275 0.913 1.658
C -0.795 0.084 -0.647
H -1.739 -2.610 -2.659
H 3.205 1.782 3.511
C -0.161 -1.056 -2.913
H -0.370 -0.934 -3.965
C -0.979 -2.053 -2.135
H 0.872 -0.945 -2.625
C 2.352 0.210 0.822
H 0.383 0.515 1.616
H 1.855 0.627 3.394
H 1.792 2.162 2.496
O 0.393 -0.560 -0.181
O 3.140 0.767 1.776
H 2.927 -0.208 0.010
H -0.470 -2.583 -1.344
H -2.186 2.036 0.674
C -2.479 1.028 0.936
H -2.177 -1.034 0.643
H -0.573 1.142 -0.832
C 1.020 0.123 0.835

C=C[C@@H](O/C=C\OC)C1CC1, C9H14O2:

Rotational constants (GHz): 1.718, 0.687, 0.661

25
C=C[C@@H](O/C=C\OC)C1CC1
C 2.987 1.239 0.631
C 0.908 -1.531 1.100
C 2.039 -0.853 0.879
H 3.131 2.003 -0.127
O 2.181 0.227 0.051
H -0.579 0.269 2.539
C -0.634 -0.220 -0.187
H -1.018 -1.738 -2.424
H 2.492 1.671 1.502
H -1.409 0.731 -2.625
H 3.957 0.835 0.929
C -0.681 1.061 0.593
H -0.765 1.956 -0.013
H 0.140 -0.141 -0.955
H -2.791 -0.569 -0.180
C -2.200 0.131 -2.198
H 0.968 -2.404 1.731
H 2.942 -1.204 1.366
O -0.355 -1.349 0.643
H -0.730 2.110 2.412
H -3.198 0.475 -2.419
C -1.950 -0.493 -0.855
C -0.663 1.151 1.920
H -2.809 -2.008 -2.230
C -1.966 -1.350 -2.083

O=[N+]([O-])Nc1ccc(F)cc1, C6H5FN2O2:

Rotational constants (GHz): 3.546, 0.569, 0.516

16
O=[N+]([O-])Nc1ccc(F)cc1
C 1.132 1.571 0.435
O -1.816 -0.695 2.125
C 0.444 -0.729 -0.976
O -3.166 -1.967 0.986
H -0.892 1.546 1.150
N -2.282 -1.136 1.097
F 3.284 1.432 -0.486
H -2.082 -1.254 -0.837
N -1.818 -0.604 -0.111
H 1.426 2.459 0.973
C 2.046 0.929 -0.384
C -0.154 1.060 0.532
H 2.470 -0.678 -1.726
C 1.726 -0.208 -1.101
H 0.175 -1.631 -1.510
C -0.492 -0.095 -0.166

C(=N/C1CCCCC1)/c1nc2c(c3ncncc13)CCC2, C17H20N4:

Rotational constants (GHz): 0.482, 0.216, 0.183

41
C(=N/C1CCCCC1)/c1nc2c(c3ncncc13)CCC2
C -0.158 0.213 -2.418
C 2.049 1.982 -0.134
C -0.618 1.605 -0.336
H -2.462 0.924 -1.256
C 3.501 2.264 0.128
C -2.021 1.468 -0.429
H -1.458 -4.722 1.262
H 3.974 1.367 0.537
C 0.210 -2.797 -1.087
H -3.385 -3.389 0.387
H 0.317 -3.019 1.050
H -0.014 0.660 -3.399
H 4.037 2.527 -0.782
C 0.306 1.043 -1.262
C -2.259 2.671 1.479
C -0.796 -1.647 -1.103
H -2.945 3.079 2.209
H -0.576 -0.997 -0.246
H -2.202 -2.366 1.181
C -1.362 -4.155 0.336
H 2.148 2.659 2.773
N -0.663 -0.953 -2.376
C -0.135 2.363 0.753
H 1.219 -2.390 -1.170
C 0.063 -3.633 0.180
H 3.475 4.359 0.638
N -2.841 1.986 0.456
N 1.608 1.237 -1.177
C 2.076 3.265 1.866
H -1.583 -4.844 -0.485
H 0.035 -3.415 -1.971
C 1.256 2.545 0.839
H 4.278 3.381 1.859
C -2.366 -3.008 0.309
C -2.218 -2.179 -0.962
H 1.644 4.220 2.154
H 0.773 -4.461 0.161
N -0.983 2.896 1.677
C 3.444 3.404 1.162
H -2.439 -2.790 -1.841
H -2.928 -1.350 -0.961

CC(C)(C)[C@@H](N)C(=O)OCC=O, C8H15NO3:

Rotational constants (GHz): 1.833, 0.552, 0.509

27
CC(C)(C)[C@@H](N)C(=O)OCC=O
C -0.683 1.070 -0.766
H -0.453 0.828 1.354
H -2.085 -0.748 1.674
H -2.284 0.058 -1.828
H -2.560 2.000 -0.223
C 0.340 -0.906 0.441
H 1.198 2.002 -0.190
C 2.434 -1.599 1.170
C 0.747 1.521 -1.059
H 2.771 -3.506 2.229
O 1.040 -2.655 2.813
H -1.133 2.899 0.309
H 0.743 2.237 -1.881
O 1.467 -0.570 1.109
H 2.596 -2.057 0.193
H -1.600 2.920 -1.393
H -1.158 0.934 -2.859
C -1.233 0.308 -1.970
H -0.678 -0.612 -2.152
C -1.551 2.297 -0.500
H 1.384 0.684 -1.352
H 3.362 -1.137 1.505
O 0.211 -1.957 -0.134
H -2.176 -1.152 0.110
N -2.034 -0.369 0.737
C -0.709 0.188 0.509
C 2.044 -2.678 2.152